## Vibrations (calculated, gas phase, harmonic)

### O=CCC(=O)/C=C(\O)CCl, C6H7ClO3

Vibrational wavenumbers, cm⁻¹: 22, 44, 78, 107, 118, 198, 241, 267, 346, 382, 478, 510, 627, 655, 753, 775, 813, 820, 927, 934, 952, 974, 1030, 1065, 1146, 1179, 1208, 1235, 1300, 1324, 1403, 1414, 1456, 1481, 1482, 1647, 1687, 1783, 2978, 3051, 3105, 3143, 3176, 3225, 3232
Zero-point energy: 78.3 kcal/mol
Entropy at 298.15 K (vibrations below 60 cm^-1 counted as 60): 431.6 J/(mol K)
Rotational constants (GHz): 2.339, 0.456, 0.419

### CC(C)(C)[N+](=O)[O-], C4H9NO2

Vibrational wavenumbers, cm⁻¹: 37, 199, 257, 267, 291, 292, 356, 374, 378, 531, 580, 743, 818, 884, 954, 955, 979, 1062, 1064, 1228, 1282, 1303, 1386, 1405, 1413, 1443, 1479, 1490, 1496, 1504, 1507, 1529, 1600, 3049, 3050, 3056, 3127, 3128, 3136, 3148, 3152, 3152
Zero-point energy: 84.5 kcal/mol
Entropy at 298.15 K (vibrations below 60 cm^-1 counted as 60): 357.9 J/(mol K)
Rotational constants (GHz): 3.416, 2.535, 2.136

### C=CCC/C(O)=C/CN, C7H13NO

Vibrational wavenumbers, cm⁻¹: 47, 51, 84, 108, 182, 221, 281, 321, 374, 376, 433, 460, 626, 649, 680, 742, 836, 846, 860, 914, 928, 938, 961, 987, 1018, 1038, 1044, 1097, 1126, 1176, 1205, 1234, 1249, 1321, 1324, 1346, 1373, 1389, 1422, 1455, 1476, 1478, 1493, 1518, 1645, 1694, 1731, 3016, 3035, 3045, 3048, 3091, 3105, 3134, 3144, 3202, 3232, 3438, 3498, 3590
Zero-point energy: 122.0 kcal/mol
Entropy at 298.15 K (vibrations below 60 cm^-1 counted as 60): 418.0 J/(mol K)
Rotational constants (GHz): 2.372, 1.015, 0.880

### C=CCC/C(O)=C\CN, C7H13NO

Vibrational wavenumbers, cm⁻¹: 43, 76, 85, 99, 154, 218, 261, 296, 344, 404, 413, 441, 479, 527, 605, 668, 772, 831, 856, 884, 905, 938, 951, 991, 1024, 1040, 1084, 1094, 1100, 1174, 1213, 1237, 1247, 1287, 1324, 1344, 1355, 1376, 1395, 1446, 1459, 1485, 1495, 1506, 1665, 1694, 1732, 3038, 3055, 3061, 3093, 3100, 3115, 3124, 3133, 3143, 3232, 3488, 3572, 3826
Zero-point energy: 121.5 kcal/mol
Entropy at 298.15 K (vibrations below 60 cm^-1 counted as 60): 423.3 J/(mol K)
Rotational constants (GHz): 1.595, 1.407, 0.931